Calculated effects of one substituent (isolated molecules, 298.15 K, from a machine-learned potential, ±0.5 kcal/mol)

Deprotonation enthalpy:

{"substituent": "carboxy", "molecule": "O=C(O)c1ccc(-c2cccs2)[nH]1", "product": "O=C(O)c1ccc(-c2cccs2)[n-]1", "deprotonation_enthalpy_kcal_per_mol": 331.4}
{"substituent": "2-furyl", "molecule": "c1coc(-c2ccc(-c3cccs3)[nH]2)c1", "product": "c1coc(-c2ccc(-c3cccs3)[n-]2)c1", "deprotonation_enthalpy_kcal_per_mol": 340.8}
{"substituent": "methylthio", "molecule": "CSc1ccc(-c2cccs2)[nH]1", "product": "CSc1ccc(-c2cccs2)[n-]1", "deprotonation_enthalpy_kcal_per_mol": 341.7}
{"substituent": "methoxy", "molecule": "COc1ccc(-c2cccs2)[nH]1", "product": "COc1ccc(-c2cccs2)[n-]1", "deprotonation_enthalpy_kcal_per_mol": 342.9}
{"substituent": "vinyl", "molecule": "C=Cc1ccc(-c2cccs2)[nH]1", "product": "C=Cc1ccc(-c2cccs2)[n-]1", "deprotonation_enthalpy_kcal_per_mol": 343.3}
{"substituent": "dimethylamino", "molecule": "CN(C)c1ccc(-c2cccs2)[nH]1", "product": "CN(C)c1ccc(-c2cccs2)[n-]1", "deprotonation_enthalpy_kcal_per_mol": 344.6}
{"substituent": "H", "molecule": "c1c[nH]c(-c2cccs2)c1", "product": "c1c[n-]c(-c2cccs2)c1", "deprotonation_enthalpy_kcal_per_mol": 347.4}

Proton affinity:

{"substituent": "nitro", "molecule": "COCOC(=O)C(O)[N+](=O)[O-]", "product": "COCOC(=[OH+])C(O)[N+](=O)[O-]", "proton_affinity_kcal_per_mol": 190.1}
{"substituent": "cyano", "molecule": "COCOC(=O)C(O)C#N", "product": "COCOC(=[OH+])C(O)C#N", "proton_affinity_kcal_per_mol": 190.9}
{"substituent": "trifluoromethyl", "molecule": "COCOC(=O)C(O)C(F)(F)F", "product": "COCOC(=[OH+])C(O)C(F)(F)F", "proton_affinity_kcal_per_mol": 194.5}
{"substituent": "methylsulfonyl", "molecule": "COCOC(=O)C(O)S(C)(=O)=O", "product": "COCOC(=[OH+])C(O)S(C)(=O)=O", "proton_affinity_kcal_per_mol": 196.9}
{"substituent": "hydroxy", "molecule": "COCOC(=O)C(O)O", "product": "COCOC(=[OH+])C(O)O", "proton_affinity_kcal_per_mol": 199.3}
{"substituent": "ethynyl", "molecule": "C#CC(O)C(=O)OCOC", "product": "C#CC(O)C(=[OH+])OCOC", "proton_affinity_kcal_per_mol": 201.5}
{"substituent": "amino", "molecule": "COCOC(=O)C(N)O", "product": "COCOC(=[OH+])C(N)O", "proton_affinity_kcal_per_mol": 202.4}
{"substituent": "tert-butyl", "molecule": "COCOC(=O)C(O)C(C)(C)C", "product": "COCOC(=[OH+])C(O)C(C)(C)C", "proton_affinity_kcal_per_mol": 203.6}
{"substituent": "methyl", "molecule": "COCOC(=O)C(C)O", "product": "COCOC(=[OH+])C(C)O", "proton_affinity_kcal_per_mol": 203.9}
{"substituent": "isopropyl", "molecule": "COCOC(=O)C(O)C(C)C", "product": "COCOC(=[OH+])C(O)C(C)C", "proton_affinity_kcal_per_mol": 204.3}
{"substituent": "cyclopropyl", "molecule": "COCOC(=O)C(O)C1CC1", "product": "COCOC(=[OH+])C(O)C1CC1", "proton_affinity_kcal_per_mol": 206.1}
{"substituent": "benzyl", "molecule": "COCOC(=O)C(O)Cc1ccccc1", "product": "COCOC(=[OH+])C(O)Cc1ccccc1", "proton_affinity_kcal_per_mol": 207.8}

{"substituent": "trifluoromethoxy", "molecule": "O=C(NBr)NOC(F)(F)F", "product": "[OH+]=C(NBr)NOC(F)(F)F", "proton_affinity_kcal_per_mol": 197.3}
{"substituent": "4-cyanophenyl", "molecule": "N#Cc1ccc(NC(=O)NBr)cc1", "product": "N#Cc1ccc(NC(=[OH+])NBr)cc1", "proton_affinity_kcal_per_mol": 203.4}
{"substituent": "chloromethyl", "molecule": "O=C(NBr)NCCl", "product": "[OH+]=C(NBr)NCCl", "proton_affinity_kcal_per_mol": 203.9}
{"substituent": "vinyl", "molecule": "C=CNC(=O)NBr", "product": "C=CNC(=[OH+])NBr", "proton_affinity_kcal_per_mol": 204.2}
{"substituent": "H", "molecule": "NC(=O)NBr", "product": "NC(=[OH+])NBr", "proton_affinity_kcal_per_mol": 204.4}
{"substituent": "methoxy", "molecule": "CONC(=O)NBr", "product": "CONC(=[OH+])NBr", "proton_affinity_kcal_per_mol": 207.4}
{"substituent": "hydroxymethyl", "molecule": "O=C(NBr)NCO", "product": "OCNC(=[OH+])NBr", "proton_affinity_kcal_per_mol": 208.9}
{"substituent": "4-chlorophenyl", "molecule": "O=C(NBr)Nc1ccc(Cl)cc1", "product": "[OH+]=C(NBr)Nc1ccc(Cl)cc1", "proton_affinity_kcal_per_mol": 209.4}